Computed torsional energies (gas phase, the rest relaxed at each angle, atoms numbered as in the SMILES, hydrogens last, ±0.4 kJ/mol)

CO/C=C/CCl:

C3-C4-C5-Cl6 angle (degrees)	relative energy (kJ/mol)
-150	8
-120	0
-90	3
-60	11
-30	10
0	8
30	10
60	11
90	3
120	0
150	8
180	16

C[C@@H](N=O)[C@@H]1CO1:

C1-C2-C5-C6 angle (degrees)	relative energy (kJ/mol)
-150	9
-120	6
-90	3
-60	12
-30	24
0	12
30	5
60	6
90	10
120	4
150	0
180	5